Computed positions (Å), displacements from the relaxed shape (Å), forces (eV/Å, ±0.009) and work on the way back, half of force times distance (eV), distorted molecules. Atoms in the order of the SMILES, hydrogens last

**CP(C)[C@H]1C(=O)NC(=O)[C@H]1c1ccc(N)cc1**

atom x y z dx dy dz Fx Fy Fz work
C1 -3.187 1.217 -1.402 0.000 0.000 0.000 1.344 0.715 1.193 0.000
P2 -1.326 1.000 -0.246 0.310 -0.037 0.193 -4.711 0.629 -2.861 1.018
C3 -2.079 -0.499 0.466 0.000 0.000 0.000 0.887 -0.493 0.763 0.000
C4 -0.539 0.321 -1.785 0.000 0.000 0.000 0.996 -0.228 0.431 0.000
C5 -0.389 1.373 -2.867 0.000 0.000 0.000 -0.268 0.201 0.162 0.000
O6 -1.190 1.702 -3.707 0.000 0.000 0.000 0.119 -0.100 0.013 0.000
N7 0.860 1.947 -2.706 0.000 0.000 0.000 0.028 -0.052 0.063 0.000
C8 1.664 1.318 -1.771 0.000 0.000 0.000 0.047 -0.001 -0.032 0.000
O9 2.754 1.696 -1.429 0.000 0.000 0.000 -0.018 0.005 0.019 0.000
C10 0.923 0.057 -1.338 0.000 0.000 0.000 0.562 -0.327 -0.615 0.000
C11 1.164 -0.361 0.082 0.000 0.000 0.000 0.021 -0.027 -0.103 0.000
C12 1.251 0.564 1.122 0.000 0.000 0.000 0.119 0.040 0.062 0.000
C13 1.380 0.146 2.437 0.000 0.000 0.000 0.012 -0.005 0.069 0.000
C14 1.438 -1.214 2.752 0.000 0.000 0.000 -0.011 0.017 0.057 0.000
N15 1.504 -1.634 4.081 0.000 0.000 0.000 0.029 0.016 -0.048 0.000
C16 1.372 -2.143 1.713 0.000 0.000 0.000 0.010 -0.029 -0.081 0.000
C17 1.242 -1.715 0.399 0.000 0.000 0.000 -0.011 -0.082 0.068 0.000
H18 -3.986 1.442 -0.696 0.000 0.000 0.000 0.169 -0.044 0.123 0.000
H19 -3.440 0.306 -1.947 0.000 0.000 0.000 0.465 -0.133 0.226 0.000
H20 -3.106 2.036 -2.110 0.000 0.000 0.000 0.141 -0.003 0.045 0.000
H21 -1.265 -0.829 1.106 0.000 0.000 0.000 -0.227 -0.718 0.413 0.000
H22 -2.356 -1.304 -0.217 0.000 0.000 0.000 0.133 0.284 -0.156 0.000
H23 -2.938 -0.266 1.096 0.000 0.000 0.000 0.110 0.249 -0.106 0.000
H24 -1.023 -0.562 -2.203 0.000 0.000 0.000 -0.167 0.118 0.259 0.000
H25 1.163 2.746 -3.239 0.000 0.000 0.000 0.014 0.011 -0.019 0.000
H26 1.321 -0.724 -1.994 0.000 0.000 0.000 0.148 -0.014 0.020 0.000
H27 1.218 1.623 0.907 0.000 0.000 0.000 0.083 -0.042 0.031 0.000
H28 1.441 0.879 3.231 0.000 0.000 0.000 0.002 -0.007 -0.012 0.000
H29 1.915 -0.962 4.707 0.000 0.000 0.000 -0.013 0.002 0.004 0.000
H30 1.909 -2.547 4.207 0.000 0.000 0.000 -0.010 -0.001 -0.002 0.000
H31 1.424 -3.201 1.934 0.000 0.000 0.000 -0.003 0.005 0.004 0.000
H32 1.192 -2.452 -0.393 0.000 0.000 0.000 -0.001 0.012 0.010 0.000

Sum of the work: 1.018 eV. Energy above the relaxed shape: 1.214 eV

**NCCC[C@H](Cl)c1ccc(N)cc1**

atom x y z dx dy dz Fx Fy Fz work
N1 0.020 -2.976 2.084 -0.011 -0.005 0.018 2.431 -0.511 -8.638 0.090
C2 1.440 -2.780 1.870 -0.012 0.015 0.110 1.473 -0.191 -2.701 0.159
C3 1.961 -1.336 2.067 0.075 0.023 0.055 -5.425 -1.229 -0.675 0.236
C4 1.047 -0.351 1.299 0.028 -0.038 -0.021 -1.117 1.983 2.495 0.080
C5 0.749 -0.552 -0.137 -0.052 -0.008 0.029 2.065 -0.658 -0.530 0.059
Cl6 2.418 -0.664 -0.946 0.014 -0.047 0.068 -0.021 0.213 -0.289 0.015
C7 -0.075 0.446 -0.820 -0.002 -0.050 -0.023 1.272 2.448 0.309 0.066
C8 -1.294 0.184 -1.311 0.030 0.039 -0.017 -1.264 -1.887 -0.567 0.051
C9 -2.106 1.148 -1.884 0.072 0.049 -0.050 -3.604 -4.159 -0.581 0.217
C10 -1.813 2.403 -1.945 -0.022 -0.033 -0.051 3.760 5.680 1.098 0.163
N11 -2.673 3.388 -2.374 -0.009 -0.023 0.009 -0.708 1.464 -1.214 0.019
C12 -0.528 2.853 -1.388 0.006 0.059 0.012 -1.259 -5.927 -0.385 0.181
C13 0.329 1.818 -0.908 0.020 -0.019 -0.049 -2.101 1.600 -0.457 0.025
H14 -0.145 -2.866 2.931 -0.010 -0.068 -0.119 -2.269 1.297 9.620 0.605
H15 -0.176 -3.918 1.853 0.075 0.007 -0.039 -0.460 -0.837 -0.266 0.015
H16 1.621 -3.040 0.753 0.022 0.001 0.047 -0.195 0.483 1.627 -0.036
H17 2.126 -3.479 2.371 0.021 -0.016 0.040 -0.366 0.057 0.382 -0.003
H18 2.893 -1.323 1.735 -0.030 -0.070 0.044 4.085 0.288 -1.490 0.104
H19 1.941 -1.084 3.085 0.074 0.077 -0.003 -0.043 0.463 1.446 -0.014
H20 0.017 -0.267 1.808 -0.007 0.033 0.042 1.391 -0.427 -0.549 0.023
H21 1.456 0.677 1.455 0.003 -0.002 -0.009 -0.143 -0.606 -0.315 -0.002
H22 0.445 -1.550 -0.308 0.085 -0.025 0.016 -0.952 -0.838 -0.153 0.031
H23 -1.655 -0.845 -1.300 -0.015 0.045 -0.044 0.007 0.216 0.095 -0.003
H24 -3.154 0.899 -2.229 -0.005 0.096 -0.018 1.353 -0.191 0.339 0.016
H25 -2.250 4.258 -2.732 -0.044 0.026 0.011 -0.101 -0.962 0.592 0.007
H26 -3.354 3.098 -3.063 -0.004 0.035 -0.031 -0.023 -0.212 0.235 0.007
H27 -0.264 3.833 -1.391 -0.044 0.003 0.049 0.837 2.634 0.010 0.014
H28 1.231 2.206 -0.540 -0.056 0.074 -0.039 1.377 -0.192 0.560 0.057

Sum of the work: 2.182 eV. Energy above the relaxed shape: 2.060 eV